**Heats of reaction (computed, isolated molecules, 298.15 K, machine-learned potential, ±0.6 kcal/mol)**

reaction: type; reaction enthalpy (kcal/mol); ΔG (kcal/mol)
CC(N)(C#N)C1CCC1 + chlorine, ClCl → CC(N)(C#N)C1CC(Cl)C1 + hydrogen chloride, Cl: chlorination of a saturated carbon; -31.2; -30.7
CC(N)(C#N)C1CCC1 + water, O → CC(N)(C(N)=O)C1CCC1: addition of water to the C≡N bond; -18.8; -7.2
CC(N)(C#N)C1CCC1 + chlorine, ClCl → CC(N)(C#N)C1CCC1Cl + hydrogen chloride, Cl: chlorination of a saturated carbon; -32.0; -31.5
CC(N)(C#N)C1CCC1 + methane, C → hydrogen cyanide, C#N + CC(C)(N)C1CCC1: exchange of groups with methane; 9.5; 9.3
CC(N)(C#N)C1CCC1 + methane, C → acetonitrile, CC#N + CC(N)C1CCC1: exchange of groups with methane; 4.3; 2.8
CC(N)(C#N)C1CCC1 + hydrogen, [H][H] → CCC(C)C(C)(N)C#N: opening of the four-membered ring with hydrogen; -32.6; -25.2
CC(N)(C#N)C1CCC1 + hydrogen, [H][H] → CCCCC(C)(N)C#N: opening of the four-membered ring with hydrogen; -32.1; -25.0